Calculated heats of reaction (gas phase, 298.15 K, ±0.4 to 1 kcal/mol)

reaction	heat of reaction (kcal/mol)	ΔG (kcal/mol)
C=CC(OC#N)P(C)C + chlorine (ClCl) = C=CC(Cl)(OC#N)P(C)C + hydrogen chloride (Cl)	-28.3	-27.2
C=CC(OC#N)P(C)C + chlorine (ClCl) = C=CC(OC#N)P(C)CCl + hydrogen chloride (Cl)	-25.5	-24.7
C=CC(OC#N)P(C)C + hydrogen bromide (Br) = CC(Br)C(OC#N)P(C)C	-17.5	-6.4
C=CC(OC#N)P(C)C + hydrogen ([H][H]) = CCC(OC#N)P(C)C	-31.4	-22.5
C=CC(OC#N)P(C)C + water (O) = C=CC(OC(N)=O)P(C)C	-41.1	-29.5
C=CC(OC#N)P(C)C + bromine (BrBr) = CP(C)C(OC#N)C(Br)CBr	-26.0	-14.0
C=CC(OC#N)P(C)C + hydrogen chloride (Cl) = CC(Cl)C(OC#N)P(C)C	-15.6	-4.5
C=CC(OC#N)P(C)C + methane (C) = propene (C=CC) + CP(C)COC#N	4.9	2.5
C=CC(OC#N)SC + water (O) = CSC(OC#N)C(C)O	-13.4	-1.9
C=CC(OC#N)SC + methane (C) = ethylene (C=C) + CSC(C)OC#N	2.8	1.8
C=CC(OC#N)SC + methane (C) = propene (C=CC) + CSCOC#N	5.1	2.8
C=CC(OC#N)SC + water (O) = C=CC(OC(N)=O)SC	-40.3	-29.1
C=CC(OC#N)SC + hydrogen chloride (Cl) = CSC(OC#N)C(C)Cl	-16.0	-5.0
C=CC(OC#N)SC + hydrogen chloride (Cl) = CSC(CCCl)OC#N	-16.2	-5.5
C=CC(OC#N)SC + chlorine (ClCl) = C=CC(Cl)(OC#N)SC + hydrogen chloride (Cl)	-25.7	-25.0
C=CC(OC#N)SC + hydrogen bromide (Br) = CSC(OC#N)C(C)Br	-17.1	-6.3
C=CC(OC#N)[N+](=O)[O-] + 1,3-butadiene (C=CC=C) = N#COC(C1CC=CCC1)[N+](=O)[O-]	-43.4	-28.5
C=CC(OC#N)[N+](=O)[O-] + hydrogen bromide (Br) = N#COC(CCBr)[N+](=O)[O-]	-18.9	-7.8
C=CC(OC#N)[N+](=O)[O-] + hydrogen ([H][H]) = CCC(OC#N)[N+](=O)[O-]	-34.2	-25.3
C=CC(OC#N)[N+](=O)[O-] + methane (C) = propene (C=CC) + N#COC[N+](=O)[O-]	5.6	3.5
C=CC(OC#N)[N+](=O)[O-] + hydrogen chloride (Cl) = N#COC(CCCl)[N+](=O)[O-]	-16.8	-5.8
C=CC(OC#N)[N+](=O)[O-] + water (O) = C=CC(OC(N)=O)[N+](=O)[O-]	-46.7	-34.9
C=CC(OC#N)[N+](=O)[O-] + chlorine (ClCl) = C=CC(Cl)(OC#N)[N+](=O)[O-] + hydrogen chloride (Cl)	-23.5	-22.4
C=CC(OC#N)[N+](=O)[O-] + hydrogen bromide (Br) = CC(Br)C(OC#N)[N+](=O)[O-]	-18.0	-7.0
C=CC(OC#N)c1ccc(C(F)(F)F)cc1 + chlorine (ClCl) = C=CC(OC#N)c1ccc(C(F)(F)F)c(Cl)c1 + hydrogen chloride (Cl)	-25.7	-25.1
C=CC(OC#N)c1ccc(C(F)(F)F)cc1 + hydrogen ([H][H]) = CCC(OC#N)c1ccc(C(F)(F)F)cc1	-32.7	-24.1
C=CC(OC#N)c1ccc(C(F)(F)F)cc1 + chlorine (ClCl) = C=CC(Cl)(OC#N)c1ccc(C(F)(F)F)cc1 + hydrogen chloride (Cl)	-27.3	-26.2
C=CC(OC#N)c1ccc(C(F)(F)F)cc1 + methane (C) = C=CC(OC#N)c1ccc(C)cc1 + fluoroform (FC(F)F)	4.0	1.4
C=CC(OC#N)c1ccc(C(F)(F)F)cc1 + hydrogen bromide (Br) = N#COC(CCBr)c1ccc(C(F)(F)F)cc1	-18.8	-7.5
C=CC(OC#N)c1ccc(C(F)(F)F)cc1 + water (O) = C=CC(OC(N)=O)c1ccc(C(F)(F)F)cc1	-41.3	-29.6
C=CC(OC#N)c1ccc(C(F)(F)F)cc1 + hydrogen chloride (Cl) = N#COC(CCCl)c1ccc(C(F)(F)F)cc1	-16.6	-5.6
C=CC(OC#N)c1ccc(C(F)(F)F)cc1 + nitric acid (O[N+](=O)[O-]) = C=CC(OC#N)c1ccc(C(F)(F)F)cc1[N+](=O)[O-] + water (O)	-24.8	-23.2
C=CC(OC#N)c1ccc(C)cc1 + chlorine (ClCl) = C=CC(OC#N)c1ccc(C)c(Cl)c1 + hydrogen chloride (Cl)	-29.6	-28.3
C=CC(OC#N)c1ccc(C)cc1 + hydrogen bromide (Br) = Cc1ccc(C(OC#N)C(C)Br)cc1	-18.9	-7.9
C=CC(OC#N)c1ccc(C)cc1 + nitric acid (O[N+](=O)[O-]) = C=CC(OC#N)c1ccc(C)cc1[N+](=O)[O-] + water (O)	-26.7	-25.0
C=CC(OC#N)c1ccc(C)cc1 + nitric acid (O[N+](=O)[O-]) = C=CC(OC#N)c1ccc(C)c([N+](=O)[O-])c1 + water (O)	-27.1	-24.6
C=CC(OC#N)c1ccc(C)cc1 + chlorine (ClCl) = C=CC(Cl)(OC#N)c1ccc(C)cc1 + hydrogen chloride (Cl)	-27.7	-26.6
C=CC(OC#N)c1ccc(C)cc1 + 1,3-butadiene (C=CC=C) = Cc1ccc(C(OC#N)C2CC=CCC2)cc1	-42.1	-27.2
C=CC(OC#N)c1ccc(C)cc1 + water (O) = Cc1ccc(C(CCO)OC#N)cc1	-11.0	0.2
C=CC(OC#N)c1ccc(C)cc1 + hydrogen bromide (Br) = Cc1ccc(C(CCBr)OC#N)cc1	-18.9	-7.8
C=CC(OC#N)c1ccc([N+](=O)[O-])cc1 + 1,3-butadiene (C=CC=C) = N#COC(c1ccc([N+](=O)[O-])cc1)C1CC=CCC1	-42.2	-26.8
C=CC(OC#N)c1ccc([N+](=O)[O-])cc1 + hydrogen ([H][H]) = CCC(OC#N)c1ccc([N+](=O)[O-])cc1	-32.6	-23.7
C=CC(OC#N)c1ccc([N+](=O)[O-])cc1 + water (O) = CC(O)C(OC#N)c1ccc([N+](=O)[O-])cc1	-12.8	-1.1
C=CC(OC#N)c1ccc([N+](=O)[O-])cc1 + hydrogen chloride (Cl) = CC(Cl)C(OC#N)c1ccc([N+](=O)[O-])cc1	-16.7	-5.4
C=CC(OC#N)c1ccc([N+](=O)[O-])cc1 + chlorine (ClCl) = C=CC(OC#N)c1ccc([N+](=O)[O-])cc1Cl + hydrogen chloride (Cl)	-27.2	-26.1
C=CC(OC#N)c1ccc([N+](=O)[O-])cc1 + bromine (BrBr) = N#COC(c1ccc([N+](=O)[O-])cc1)C(Br)CBr	-27.7	-14.9
C=CC(OC#N)c1ccc([N+](=O)[O-])cc1 + 3 hydrogen ([H][H]) = C=CC(OC#N)c1ccc(N)cc1 + 2 water (O)	-111.8	-108.2
C=CC(OC#N)c1ccc([N+](=O)[O-])cc1 + nitric acid (O[N+](=O)[O-]) = C=CC(OC#N)c1ccc([N+](=O)[O-])c([N+](=O)[O-])c1 + water (O)	-17.6	-15.5
C=CC(S)OC#N + hydrogen chloride (Cl) = CC(Cl)C(S)OC#N	-16.1	-4.9
C=CC(S)OC#N + 1,3-butadiene (C=CC=C) = N#COC(S)C1CC=CCC1	-42.1	-27.1
C=CC(S)OC#N + hydrogen ([H][H]) = CCC(S)OC#N	-33.1	-24.3
C=CC(S)OC#N + methane (C) = ethylene (C=C) + CC(S)OC#N	2.5	1.8
C=CC(S)OC#N + hydrogen bromide (Br) = CC(Br)C(S)OC#N	-18.2	-7.0
C=CC(S)OC#N + water (O) = CC(O)C(S)OC#N	-14.0	-2.3
C=CC(S)OC#N + hydrogen chloride (Cl) = N#COC(S)CCCl	-16.9	-5.9
C=CC(S)OC#N + water (O) = C=CC(S)OC(N)=O	-41.8	-30.3
C=CCC(C=C)OC#N + water (O) = C=CC(CC(C)O)OC#N	-13.0	-1.2
C=CCC(C=C)OC#N + hydrogen ([H][H]) = C=CC(CCC)OC#N	-30.4	-21.6
C=CCC(C=C)OC#N + bromine (BrBr) = C=CCC(OC#N)C(Br)CBr	-27.6	-15.4
C=CCC(C=C)OC#N + 1,3-butadiene (C=CC=C) = C=CC(CC1CC=CCC1)OC#N	-40.0	-24.8
C=CCC(C=C)OC#N + methane (C) = propene (C=CC) + C=CC(C)OC#N	1.8	-0.1
C=CCC(C=C)OC#N + hydrogen chloride (Cl) = C=CCC(CCCl)OC#N	-16.0	-4.9
C=CCC(C=C)OC#N + hydrogen ([H][H]) = C=CCC(CC)OC#N	-31.9	-23.0
C=CCC(C=C)OC#N + chlorine (ClCl) = C=CC(Cl)C(C=C)OC#N + hydrogen chloride (Cl)	-27.1	-26.3
C=CCOC#N + bromine (BrBr) = N#COCC(Br)CBr	-27.1	-15.6
C=CCOC#N + methane (C) = propene (C=CC) + COC#N	4.7	2.8
C=CCOC#N + hydrogen ([H][H]) = CCCOC#N	-32.1	-23.2
C=CCOC#N + hydrogen bromide (Br) = CC(Br)COC#N	-19.0	-8.1
C=CCOC#N + 1,3-butadiene (C=CC=C) = N#COCC1CC=CCC1	-41.3	-26.3
C=CCOC#N + water (O) = CC(O)COC#N	-13.6	-2.2
C=CCOC#N + chlorine (ClCl) = C=CC(Cl)OC#N + hydrogen chloride (Cl)	-27.6	-26.9
C=CCOC#N + hydrogen chloride (Cl) = N#COCCCCl	-16.1	-5.2
C#CCC(C=C)OC(C)=N + chlorine (ClCl) = C#CC(Cl)C(C=C)OC(C)=N + hydrogen chloride (Cl)	-25.9	-25.1
C#CCC(C=C)OC(C)=N + water (O) = C#CCC(OC(C)=N)C(C)O	-13.8	-1.9
C#CCC(C=C)OC(C)=N + hydrogen chloride (Cl) = C#CCC(CCCl)OC(C)=N	-16.6	-5.8
C#CCC(C=C)OC(C)=N + hydrogen bromide (Br) = C#CCC(CCBr)OC(C)=N	-19.0	-7.9
C#CCC(C=C)OC(C)=N + hydrogen ([H][H]) = C#CCC(CC)OC(C)=N	-32.1	-23.5
C#CCC(C=C)OC(C)=N + hydrogen chloride (Cl) = C#CCC(OC(C)=N)C(C)Cl	-18.2	-7.2
C#CCC(C=C)OC(C)=N + methane (C) = C#CCC(C=C)OC=N + ethane (CC)	8.8	8.4
C#CCC(C=C)OC(C)=N + methane (C) = acetylene (C#C) + C=CC(CC)OC(C)=N	6.9	6.6
C=CC(C#N)OC(C)=N + water (O) = CC(=N)OC(C#N)CCO	-10.5	1.2
C=CC(C#N)OC(C)=N + hydrogen bromide (Br) = CC(=N)OC(C#N)CCBr	-18.8	-7.8
C=CC(C#N)OC(C)=N + hydrogen chloride (Cl) = CC(=N)OC(C#N)CCCl	-16.7	-5.8
C=CC(C#N)OC(C)=N + hydrogen ([H][H]) = C=CC(C#N)OC(C)N	-14.4	-5.4
C=CC(C#N)OC(C)=N + chlorine (ClCl) = C=CC(Cl)(C#N)OC(C)=N + hydrogen chloride (Cl)	-23.1	-21.9
C=CC(C#N)OC(C)=N + methane (C) = hydrogen cyanide (C#N) + C=CC(C)OC(C)=N	3.6	3.4
C=CC(C#N)OC(C)=N + 1,3-butadiene (C=CC=C) = CC(=N)OC(C#N)C1CC=CCC1	-42.3	-27.4
C=CC(C#N)OC(C)=N + methane (C) = propene (C=CC) + CC(=N)OCC#N	4.0	1.8
C=CC(CC#N)OC(C)=N + hydrogen bromide (Br) = CC(=N)OC(CC#N)CCBr	-19.1	-7.9
C=CC(CC#N)OC(C)=N + chlorine (ClCl) = C=CC(Cl)(CC#N)OC(C)=N + hydrogen chloride (Cl)	-25.2	-24.2
C=CC(CC#N)OC(C)=N + 1,3-butadiene (C=CC=C) = CC(=N)OC(CC#N)C1CC=CCC1	-41.5	-26.4
C=CC(CC#N)OC(C)=N + hydrogen chloride (Cl) = CC(=N)OC(CC#N)C(C)Cl	-18.2	-7.2
C=CC(CC#N)OC(C)=N + hydrogen bromide (Br) = CC(=N)OC(CC#N)C(C)Br	-19.1	-8.1
C=CC(CC#N)OC(C)=N + hydrogen ([H][H]) = C=CC(CC#N)OC(C)N	-12.4	-3.7
C=CC(CC#N)OC(C)=N + water (O) = CC(=N)OC(CC#N)C(C)O	-14.1	-1.8
C=CC(CC#N)OC(C)=N + water (O) = CC(=N)OC(CC#N)CCO	-13.6	-1.3